Acidities (computed, isolated molecules, 298.15 K, ±1.9 kJ/mol)

C=C(O)CC(F)(F)F

ion formed: atom; deprotonation enthalpy (kJ/mol)
C=C([O-])CC(F)(F)F: O; 1453

CC=CC1CC(CN)C1

CC=CC1CC(C[NH-])C1: N; 1655

CCCC(=O)C=CO

CCCC(=O)C=C[O-]: O; 1428
CC[CH-]C(=O)C=CO: C; 1487

C=C(C)S(C)=O

C=C(C)S([CH2-])=O: C; 1559

CCCOC[N+](=O)[O-]

CCCO[CH-][N+](=O)[O-]: C; 1493